# Conformers, calculated (isolated molecules, atoms numbered as in the SMILES, hydrogens last, ±0.4 kJ/mol)

## O[C@H](NC1CCCCC1)[C@H]1CC[C@H](F)C1

{"conformer": "1", "shape": "H16-O1-C2-N3 42°; O1-C2-N3-C4 78°; C2-N3-C4-C5 75°; O1-C2-C10-C11 -171°; N3 on C4 equatorial", "delta_e_kj_per_mol": 0.0}
{"conformer": "2", "shape": "H16-O1-C2-N3 -45°; O1-C2-N3-C4 178°; C2-N3-C4-C5 173°; O1-C2-C10-C11 -57°; N3 on C4 equatorial", "delta_e_kj_per_mol": 0.4}
{"conformer": "3", "shape": "H16-O1-C2-N3 -29°; O1-C2-N3-C4 142°; C2-N3-C4-C5 160°; O1-C2-C10-C11 -171°; N3 on C4 equatorial", "delta_e_kj_per_mol": 4.9}
{"conformer": "4", "shape": "H16-O1-C2-N3 -14°; O1-C2-N3-C4 118°; C2-N3-C4-C5 166°; O1-C2-C10-C11 69°; N3 on C4 equatorial", "delta_e_kj_per_mol": 7.4}
{"conformer": "5", "shape": "H16-O1-C2-N3 22°; O1-C2-N3-C4 96°; C2-N3-C4-C5 -58°; O1-C2-C10-C11 -58°; N3 on C4 equatorial", "delta_e_kj_per_mol": 7.5}

## O[C@H](NC1CCCCC1)[C@H]1CC[C@@H](F)C1

{"conformer": "1", "shape": "H16-O1-C2-N3 25°; O1-C2-N3-C4 95°; C2-N3-C4-C5 170°; O1-C2-C10-C11 67°; N3 on C4 equatorial", "delta_e_kj_per_mol": 0.0}
{"conformer": "2", "shape": "H16-O1-C2-N3 35°; O1-C2-N3-C4 84°; C2-N3-C4-C5 -160°; O1-C2-C10-C11 69°; N3 on C4 equatorial", "delta_e_kj_per_mol": 0.1}
{"conformer": "3", "shape": "H16-O1-C2-N3 40°; O1-C2-N3-C4 79°; C2-N3-C4-C5 -160°; O1-C2-C10-C11 -173°; N3 on C4 equatorial", "delta_e_kj_per_mol": 0.7}
{"conformer": "4", "shape": "H16-O1-C2-N3 70°; O1-C2-N3-C4 69°; C2-N3-C4-C5 75°; O1-C2-C10-C11 -53°; N3 on C4 equatorial", "delta_e_kj_per_mol": 4.6}
{"conformer": "5", "shape": "H16-O1-C2-N3 -26°; O1-C2-N3-C4 134°; C2-N3-C4-C5 -77°; O1-C2-C10-C11 -176°; N3 on C4 equatorial", "delta_e_kj_per_mol": 6.1}

## C=C[C@H]1CCC[C@@H]1Oc1cnns1

{"conformer": "1", "shape": "C1-C2-C3-C4 119°; C6-C7-O8-C9 171°; C7-O8-C9-C10 3°", "delta_e_kj_per_mol": 0.0}
{"conformer": "2", "shape": "C1-C2-C3-C4 123°; C6-C7-O8-C9 76°; C7-O8-C9-C10 -3°", "delta_e_kj_per_mol": 3.3}
{"conformer": "3", "shape": "C1-C2-C3-C4 -2°; C6-C7-O8-C9 169°; C7-O8-C9-C10 175°", "delta_e_kj_per_mol": 3.5}
{"conformer": "4", "shape": "C1-C2-C3-C4 -2°; C6-C7-O8-C9 170°; C7-O8-C9-C10 -3°", "delta_e_kj_per_mol": 4.4}
{"conformer": "5", "shape": "C1-C2-C3-C4 5°; C6-C7-O8-C9 77°; C7-O8-C9-C10 -179°", "delta_e_kj_per_mol": 4.5}